Computed acidities (isolated molecules, 298.15 K, machine-learned potential, ±0.6 kcal/mol):

C=CCNc1cccc(C(=O)O)c1:

ion formed: atom; deprotonation enthalpy (kcal/mol)
- C=CCNc1cccc(C(=O)[O-])c1: O; 341.3
- C=CC[N-]c1cccc(C(=O)O)c1: N; 356.3

C=CCC(CS(C)(=O)=O)(OC)OC:

- C=CCC([CH-]S(C)(=O)=O)(OC)OC: C; 360.8
- C=CCC(CS([CH2-])(=O)=O)(OC)OC: C; 367.6